Enthalpies of homolysis of CN(C)CCCCCCl, computed (gas phase, 298.15 K, ±0.5 kcal/mol)

bond  radicals formed          enthalpy of homolysis (kcal/mol)
C-N   [CH3] + C[N]CCCCCCl      77.6
C-N   C[N]C + [CH2]CCCCCl      79.2
C-C   [CH2]N(C)C + [CH2]CCCCl  80.7
C-Cl  [CH2]CCCCN(C)C + [Cl]    85.2
C-C   [CH2]CCCN(C)C + [CH2]Cl  88.6
C-C   [CH2]CCN(C)C + [CH2]CCl  89.0
C-C   [CH2]CN(C)C + [CH2]CCCl  89.1
C-H   CN(C)[CH]CCCCCl + [H]    92.1
C-H   [CH2]N(C)CCCCCCl + [H]   92.4
C-H   CN(C)CCC[CH]CCl + [H]    97.6
C-H   CN(C)CCCC[CH]Cl + [H]    97.7
C-H   CN(C)C[CH]CCCCl + [H]    98.2
C-H   CN(C)CC[CH]CCCl + [H]    99.0